Computed enthalpies of isomers (gas phase, 298.15 K):

**C5H3F3N4O2 (±0.6 kcal/mol)**

isomer                    ΔH relative to the lowest isomer listed (kcal/mol)
NN(C#COC(F)(F)F)c1cnno1   70.9
O=C/C=C/n1nnnc1OC(F)(F)F  0.0
O/N=C/c1nncnc1OC(F)(F)F   7.4

**C9H14O (±0.2 kcal/mol)**

isomer            ΔH relative to the lowest isomer listed (kcal/mol)
C#CCCO/C=C/C(C)C  0.0
C#CCCO/C=C\C(C)C  0.6

**C13H15ClO (±0.2 kcal/mol)**

isomer                             ΔH relative to the lowest isomer listed (kcal/mol)
CO[C@@H]1CCC=C[C@@H]1c1ccc(Cl)cc1  1.4
CO[C@@H]1CCC=C[C@H]1c1ccc(Cl)cc1   0.0

**C12H18Si (±0.2 kcal/mol)**

isomer                       ΔH relative to the lowest isomer listed (kcal/mol)
C/C(=C\[Si](C)(C)C)c1ccccc1  0.3
C/C(=C/[Si](C)(C)C)c1ccccc1  0.0